Bond lengths and angles (computed, isolated molecules, atoms numbered as in the SMILES, hydrogens last)

**CCCOC(=O)[C@H](C)N**

bond: length (Å)
- C1-C2: 1.522
- C2-C3: 1.510
- C3-O4: 1.440
- O4-C5: 1.341
- C5=O6: 1.206
- C5-C7: 1.521
- C7-C8: 1.525
- C7-N9: 1.450

angle: value (degrees)
- C1-C2-C3: 112.8
- C2-C3-O4: 107.6
- C3-O4-C5: 115.3
- O4-C5-O6: 123.8
- O4-C5-C7: 111.4
- O6-C5-C7: 124.8
- C5-C7-C8: 108.6
- C5-C7-N9: 113.2
- C8-C7-N9: 109.8

**C=C[C@H]1CCO1**

bond: length (Å)
- C1=C2: 1.331
- C2-C3: 1.488
- C3-C4: 1.543
- C4-C5: 1.531
- C5-O6: 1.444
- O6-C3: 1.442

angle: value (degrees)
- C1-C2-C3: 123.7
- C2-C3-C4: 117.8
- C2-C3-O6: 113.7
- C4-C3-O6: 91.3
- C3-C4-C5: 84.5
- C4-C5-O6: 91.7
- C5-O6-C3: 91.4

**Oc1ccnc(OC(F)(F)F)n1**

bond: length (Å)
- O1-C2: 1.334
- C2:C3: 1.397
- C3:C4: 1.375
- C4:N5: 1.345
- N5:C6: 1.311
- C6-O7: 1.366
- O7-C8: 1.365
- C8-F9: 1.322
- C8-F10: 1.323
- C8-F11: 1.323
- C6:N12: 1.328
- N12:C2: 1.321

angle: value (degrees)
- O1-C2-C3: 119.3
- O1-C2-N12: 117.7
- C3-C2-N12: 122.9
- C2-C3-C4: 115.4
- C3-C4-N5: 123.2
- C4-N5-C6: 114.5
- N5-C6-O7: 119.6
- N5-C6-N12: 128.9
- O7-C6-N12: 111.5
- C6-O7-C8: 120.0
- O7-C8-F9: 105.9
- O7-C8-F10: 112.6
- O7-C8-F11: 112.7
- F9-C8-F10: 108.3

**C=C[P@H]C[S@@](C)=O**

bond: length (Å)
- C1=C2: 1.335
- C2-P3: 1.817
- P3-C4: 1.850
- C4-S5: 1.810
- S5-C6: 1.796
- S5=O7: 1.482

angle: value (degrees)
- C1-C2-P3: 120.1
- C2-P3-C4: 100.9
- P3-C4-S5: 114.1
- C4-S5-C6: 96.0
- C4-S5-O7: 106.9
- C6-S5-O7: 106.5

**C/C=C/OOC**

bond: length (Å)
- C1-C2: 1.497
- C2=C3: 1.329
- C3-O4: 1.371
- O4-O5: 1.443
- O5-C6: 1.416

angle: value (degrees)
- C1-C2-C3: 121.8
- C2-C3-O4: 128.4
- C3-O4-O5: 109.8
- O4-O5-C6: 105.3

**C/C=C\OOC**

bond: length (Å)
- C1-C2: 1.495
- C2=C3: 1.332
- C3-O4: 1.372
- O4-O5: 1.458
- O5-C6: 1.415

angle: value (degrees)
- C1-C2-C3: 125.0
- C2-C3-O4: 120.8
- C3-O4-O5: 106.9
- O4-O5-C6: 105.7